Calculated bond lengths and angles of c1nnc2c(n1)CN[C@@H]1CCOC[C@H]21 (gas phase, atoms numbered as in the SMILES, hydrogens last)

| bond | length (Å) |
| --- | --- |
| C1:N2 | 1.328 |
| N2:N3 | 1.331 |
| N3:C4 | 1.329 |
| C4:C5 | 1.404 |
| C5:N6 | 1.324 |
| C5-C7 | 1.505 |
| C7-N8 | 1.456 |
| N8-C9 | 1.461 |
| C9-C10 | 1.524 |
| C10-C11 | 1.518 |
| C11-O12 | 1.415 |
| O12-C13 | 1.412 |
| C13-C14 | 1.528 |
| N6:C1 | 1.336 |
| C14-C9 | 1.537 |
| C14-C4 | 1.509 |
| C1-H15 | 1.081 |
| C7-H16 | 1.089 |
| C7-H17 | 1.092 |
| N8-H18 | 1.012 |
| C9-H19 | 1.093 |
| C10-H20 | 1.091 |
| C10-H21 | 1.092 |
| C11-H22 | 1.098 |
| C11-H23 | 1.087 |
| C13-H24 | 1.098 |
| C13-H25 | 1.086 |
| C14-H26 | 1.096 |

| angle | value (degrees) |
| --- | --- |
| N2-C1-N6 | 126.9 |
| C1-N2-N3 | 117.7 |
| N2-N3-C4 | 119.2 |
| N3-C4-C5 | 120.8 |
| N3-C4-C14 | 117.8 |
| C5-C4-C14 | 121.4 |
| C4-C5-N6 | 120.3 |
| C4-C5-C7 | 121.5 |
| N6-C5-C7 | 118.2 |
| C5-N6-C1 | 115.0 |
| C5-C7-N8 | 114.6 |
| C7-N8-C9 | 113.3 |
| N8-C9-C10 | 110.8 |
| N8-C9-C14 | 112.8 |